# Enthalpies of isomers, calculated (isolated molecules, 298.15 K)

## C10H9NO (±2 kJ/mol)

isomer: enthalpy above the lowest of these (kJ/mol)
CC#Cc1cccc(C(N)=O)c1: 67
C#CCc1ccc(C(N)=O)cc1: 96
CC#Cc1ccc(C(N)=O)cc1: 67
CC(=O)c1cccc(CC#N)c1: 0
C#Cc1ccc(NC(C)=O)cc1: 97
CC(=O)Cc1cccc(C#N)c1: 3

## C3H5BrO (±0.6 kJ/mol)

OC/C=C\Br: 0
OC/C=C/Br: 0